Electron affinities of radicals, calculated (gas phase, 298.15 K, from a machine-learned potential, ±0.5 kcal/mol):

radical,anion,electron affinity (kcal/mol)
CC(C)CN[CH]C=O,CC(C)CN[CH-]C=O,25.6
C=CCNC(=O)[C](N)S,C=CCNC(=O)[C-](N)S,30.2
CC(C)C[N]CC=O,CC(C)C[N-]CC=O,32.6
O=CC(=O)[C]1CCC1,O=CC(=O)[C-]1CCC1,48.2
[CH2]C(=O)Nc1ccnc(Cc2ccccc2)c1,[CH2-]C(=O)Nc1ccnc(Cc2ccccc2)c1,52.1
C=CCNC(=O)C(N)[S],C=CCNC(=O)C(N)[S-],63.2
[NH]c1ccc(C(=S)Cc2ccco2)cc1,[NH-]c1ccc(C(=S)Cc2ccco2)cc1,64.5
CC(=O)[N]c1ccnc(Cc2ccccc2)c1,CC(=O)[N-]c1ccnc(Cc2ccccc2)c1,73.5
C=CC[N]C(=O)C(N)S,C=CC[N-]C(=O)C(N)S,75.2